Computed enthalpies of isomers (gas phase, 298.15 K, machine-learned potential, ±1.2 kJ/mol):

**C12H20N4OS**

| isomer | ΔH relative to the lowest isomer listed (kJ/mol) |
| --- | --- |
| Cc1nc(C(N)=O)n(CN)c1C[C@H]1CC[C@@H](S)C1 | 4 |
| Cc1nc(C(N)=O)n(CN)c1C[C@H]1CC[C@H](S)C1 | 0 |

**C13H13FO3**

| isomer | ΔH relative to the lowest isomer listed (kJ/mol) |
| --- | --- |
| O=C(O)C[C@H]1CC[C@H](c2ccc(F)cc2)C1=O | 0 |
| O=C(O)C[C@H]1CC[C@@H](c2ccc(F)cc2)C1=O | 2 |